# Bond lengths and angles (calculated, isolated molecules, atoms numbered as in the SMILES, hydrogens last)

## C=CCNC(=O)COC

| bond | length (Å) |
| --- | --- |
| C1=C2 | 1.330 |
| C2-C3 | 1.501 |
| C3-N4 | 1.441 |
| N4-C5 | 1.349 |
| C5=O6 | 1.219 |
| C5-C7 | 1.516 |
| C7-O8 | 1.408 |
| O8-C9 | 1.411 |
| C1-H10 | 1.080 |
| C1-H11 | 1.081 |
| C2-H12 | 1.084 |
| C3-H13 | 1.092 |
| C3-H14 | 1.090 |
| N4-H15 | 1.006 |
| C7-H16 | 1.095 |
| C7-H17 | 1.094 |
| C9-H18 | 1.093 |
| C9-H19 | 1.093 |
| C9-H20 | 1.085 |

| angle | value (degrees) |
| --- | --- |
| C1-C2-C3 | 125.4 |
| C2-C3-N4 | 113.9 |
| C3-N4-C5 | 122.2 |
| N4-C5-O6 | 125.0 |
| N4-C5-C7 | 115.1 |
| O6-C5-C7 | 120.0 |
| C5-C7-O8 | 111.3 |
| C7-O8-C9 | 111.6 |

## C=CCNC(=O)COc1ccccc1

| bond | length (Å) |
| --- | --- |
| C1=C2 | 1.331 |
| C2-C3 | 1.500 |
| C3-N4 | 1.443 |
| N4-C5 | 1.349 |
| C5=O6 | 1.219 |
| C5-C7 | 1.524 |
| C7-O8 | 1.415 |
| O8-C9 | 1.371 |
| C9:C10 | 1.391 |
| C10:C11 | 1.395 |
| C11:C12 | 1.387 |
| C12:C13 | 1.394 |
| C13:C14 | 1.386 |
| C14:C9 | 1.394 |
| C1-H15 | 1.082 |
| C1-H16 | 1.080 |
| C2-H17 | 1.084 |
| C3-H18 | 1.093 |
| C3-H19 | 1.090 |
| N4-H20 | 1.006 |
| C7-H21 | 1.089 |
| C7-H22 | 1.088 |
| C10-H23 | 1.080 |
| C11-H24 | 1.081 |
| C12-H25 | 1.080 |
| C13-H26 | 1.081 |
| C14-H27 | 1.081 |

| angle | value (degrees) |
| --- | --- |
| C1-C2-C3 | 126.0 |
| C2-C3-N4 | 113.7 |
| C3-N4-C5 | 122.6 |
| N4-C5-O6 | 125.0 |
| N4-C5-C7 | 114.7 |
| O6-C5-C7 | 120.3 |
| C5-C7-O8 | 114.0 |
| C7-O8-C9 | 116.8 |
| O8-C9-C10 | 124.3 |
| O8-C9-C14 | 115.3 |
| C10-C9-C14 | 120.4 |
| C9-C10-C11 | 119.1 |
| C10-C11-C12 | 121.0 |
| C11-C12-C13 | 119.3 |

## C=CCNC(=O)CSC

| bond | length (Å) |
| --- | --- |
| C1=C2 | 1.331 |
| C2-C3 | 1.499 |
| C3-N4 | 1.441 |
| N4-C5 | 1.352 |
| C5=O6 | 1.219 |
| C5-C7 | 1.524 |
| C7-S8 | 1.801 |
| S8-C9 | 1.802 |
| C1-H10 | 1.082 |
| C1-H11 | 1.080 |
| C2-H12 | 1.084 |
| C3-H13 | 1.090 |
| C3-H14 | 1.093 |
| N4-H15 | 1.007 |
| C7-H16 | 1.090 |
| C7-H17 | 1.088 |
| C9-H18 | 1.087 |
| C9-H19 | 1.089 |
| C9-H20 | 1.088 |

| angle | value (degrees) |
| --- | --- |
| C1-C2-C3 | 125.9 |
| C2-C3-N4 | 113.6 |
| C3-N4-C5 | 122.5 |
| N4-C5-O6 | 124.1 |
| N4-C5-C7 | 115.4 |
| O6-C5-C7 | 120.4 |
| C5-C7-S8 | 115.9 |
| C7-S8-C9 | 98.3 |

## C=CCNC(=O)Cc1ccc(C#N)cc1

| bond | length (Å) |
| --- | --- |
| C1=C2 | 1.330 |
| C2-C3 | 1.501 |
| C3-N4 | 1.443 |
| N4-C5 | 1.356 |
| C5=O6 | 1.217 |
| C5-C7 | 1.529 |
| C7-C8 | 1.500 |
| C8:C9 | 1.396 |
| C9:C10 | 1.388 |
| C10:C11 | 1.395 |
| C11-C12 | 1.434 |
| C12#N13 | 1.158 |
| C11:C14 | 1.396 |
| C14:C15 | 1.387 |
| C15:C8 | 1.397 |
| C1-H16 | 1.079 |
| C1-H17 | 1.082 |
| C2-H18 | 1.084 |
| C3-H19 | 1.092 |
| C3-H20 | 1.090 |
| N4-H21 | 1.005 |
| C7-H22 | 1.089 |
| C7-H23 | 1.090 |
| C9-H24 | 1.082 |
| C10-H25 | 1.080 |
| C14-H26 | 1.080 |
| C15-H27 | 1.082 |

| angle | value (degrees) |
| --- | --- |
| C1-C2-C3 | 125.5 |
| C2-C3-N4 | 113.9 |
| C3-N4-C5 | 121.9 |
| N4-C5-O6 | 123.5 |
| N4-C5-C7 | 116.2 |
| O6-C5-C7 | 120.2 |
| C5-C7-C8 | 116.2 |
| C7-C8-C9 | 120.9 |
| C7-C8-C15 | 120.4 |
| C9-C8-C15 | 118.7 |
| C8-C9-C10 | 121.0 |
| C9-C10-C11 | 119.6 |
| C10-C11-C12 | 119.9 |
| C10-C11-C14 | 120.1 |

## C=CCNC(=O)Cc1ccc(F)cc1

| bond | length (Å) |
| --- | --- |
| C1=C2 | 1.331 |
| C2-C3 | 1.501 |
| C3-N4 | 1.442 |
| N4-C5 | 1.356 |
| C5=O6 | 1.218 |
| C5-C7 | 1.527 |
| C7-C8 | 1.502 |
| C8:C9 | 1.395 |
| C9:C10 | 1.392 |
| C10:C11 | 1.382 |
| C11-F12 | 1.342 |
| C11:C13 | 1.384 |
| C13:C14 | 1.389 |
| C14:C8 | 1.397 |
| C1-H15 | 1.082 |
| C1-H16 | 1.080 |
| C2-H17 | 1.084 |
| C3-H18 | 1.090 |
| C3-H19 | 1.092 |
| N4-H20 | 1.005 |
| C7-H21 | 1.091 |
| C7-H22 | 1.089 |
| C9-H23 | 1.082 |
| C10-H24 | 1.080 |
| C13-H25 | 1.080 |
| C14-H26 | 1.082 |

| angle | value (degrees) |
| --- | --- |
| C1-C2-C3 | 125.5 |
| C2-C3-N4 | 113.9 |
| C3-N4-C5 | 122.0 |
| N4-C5-O6 | 123.5 |
| N4-C5-C7 | 115.8 |
| O6-C5-C7 | 120.7 |
| C5-C7-C8 | 115.9 |
| C7-C8-C9 | 121.2 |
| C7-C8-C14 | 120.3 |
| C9-C8-C14 | 118.5 |
| C8-C9-C10 | 121.2 |
| C9-C10-C11 | 118.4 |
| C10-C11-F12 | 118.9 |
| C10-C11-C13 | 122.2 |